A distorted molecule, computed positions (Å) and forces (eV/Å, ±0.009). Atoms in the order of the SMILES, hydrogens last

## CC#CCN(C)C(=O)CC1CC1

Energy above the relaxed shape: 1.001 eV

atom x y z Fx Fy Fz
C1 3.019 2.368 1.214 0.031 -0.093 0.070
C2 1.624 1.948 1.306 0.244 0.017 0.011
C3 0.469 1.609 1.385 1.350 1.260 -0.621
C4 -0.920 1.380 1.303 -0.432 -6.829 3.820
N5 -1.519 1.055 0.089 -0.607 1.570 -1.641
C6 -1.861 2.296 -0.580 -0.410 -0.018 -0.825
C7 -1.333 -0.069 -0.675 0.281 -0.286 0.070
O8 -1.630 -0.098 -1.856 -0.067 0.069 0.156
C9 -0.781 -1.294 0.039 0.001 0.056 0.015
C10 -0.559 -2.438 -0.906 -0.010 0.005 -0.025
C11 0.752 -2.541 -1.621 -0.019 -0.022 -0.003
C12 0.415 -3.513 -0.519 0.013 0.014 0.007
H13 3.276 3.027 2.042 -0.012 -0.012 -0.010
H14 3.686 1.509 1.242 0.030 -0.003 0.002
H15 3.194 2.905 0.284 -0.022 -0.004 0.004
H16 -1.528 1.938 1.952 -0.711 1.403 0.315
H17 -1.043 0.260 1.960 0.340 2.757 -1.313
H18 -2.323 2.058 -1.532 -0.023 0.117 -0.051
H19 -2.558 2.860 0.039 0.007 -0.023 -0.003
H20 -0.971 2.903 -0.755 0.005 -0.012 -0.004
H21 0.161 -1.033 0.528 -0.019 -0.001 0.010
H22 -1.478 -1.580 0.833 0.012 0.032 0.016
H23 -1.430 -2.743 -1.466 0.011 -0.004 0.001
H24 0.747 -2.902 -2.637 0.006 0.000 -0.001
H25 1.491 -1.782 -1.411 0.010 0.009 0.005
H26 0.187 -4.531 -0.793 -0.001 0.003 -0.001
H27 0.935 -3.403 0.422 -0.007 -0.004 -0.007